## Bonds broken and formed (calculated, isolated molecules, 298.15 K, bond dissociation enthalpies in kcal/mol, from a machine-learned potential, ±0.6 kcal/mol)

CC(C)(C)Cc1cccc(C(=O)OO)c1 + chloromethane, CCl -> CCc1cccc(C(=O)OO)c1 + CC(C)(C)Cl: ΔH -4.1 kcal/mol
  broken: C-C in CC(C)(C)Cc1cccc(C(=O)OO)c1 75.8, C-Cl in chloromethane, CCl 83.6
  formed: C-C in CCc1cccc(C(=O)OO)c1 78.1, C-Cl in CC(C)(C)Cl 85.4

COc1ccc(CC(=O)C(=O)CSC)cc1 + methane, C -> CCc1ccc(OC)cc1 + CSCC(=O)C=O: ΔH 12.8 kcal/mol
  broken: C-C in COc1ccc(CC(=O)C(=O)CSC)cc1 73.1, C-H in methane, C 104.7
  formed: C-C in CCc1ccc(OC)cc1 76.9, C-H in CSCC(=O)C=O 88.1